Reaction enthalpies from bond strengths, computed (gas phase, 298.15 K, bond dissociation enthalpies in kJ/mol, from a machine-learned potential, ±2 kJ/mol)

[N-]=[N+]=NC(=O)CCCCC(F)(F)F + Br → FC(F)(F)CCCBr + CC(=O)N=[N+]=[N-]: ΔH 16.3 kJ/mol
  broken: C-C in [N-]=[N+]=NC(=O)CCCCC(F)(F)F 357.0, Br-H in Br 364.7
  formed: C-Br in FC(F)(F)CCCBr 297.1, C-H in CC(=O)N=[N+]=[N-] 408.3